**Computed conformers (gas phase, atoms numbered as in the SMILES, hydrogens last, machine-learned potential, ±0.4 kJ/mol)**

C(=N/[C@@H]1COC[C@H]2CSCC[C@@H]21)/[C@@H]1C[C@H]2CCN[C@H]2C1:

conformer: shape, ΔE (kJ/mol)
1: C1-N2-C3-C4 -99°; N2-C1-C13-C14 -121°, 0.00
2: C1-N2-C3-C4 -90°; N2-C1-C13-C14 -130°, 5.67
3: C1-N2-C3-C4 -116°; N2-C1-C13-C14 -146°, 16.48
4: C1-N2-C3-C4 -113°; N2-C1-C13-C14 -98°, 18.97

C(=N/[C@@H]1COCC[C@@H]2CCCO[C@@H]21)/[C@@H]1CCC[C@@H]2CCCC[C@@H]21:

1: C1-N2-C3-C4 -145°; N2-C1-C14-C15 -146°, 0.00
2: C1-N2-C3-C4 -167°; N2-C1-C14-C15 169°; C7 on C8 axial; C3 on C13 equatorial; C1 on C14 equatorial; C19 on C18 equatorial; C22 on C23 axial; C17 on C18 axial; C14 on C23 equatorial, 2.44
3: C1-N2-C3-C4 -91°; N2-C1-C14-C15 -102°; C7 on C8 axial; C3 on C13 equatorial; C1 on C14 axial; C19 on C18 axial; C22 on C23 equatorial; C17 on C18 equatorial; C14 on C23 axial, 8.27
4: C1-N2-C3-C4 29°; N2-C1-C14-C15 -144°, 14.59

C(=N/[C@@H]1COCC[C@@H]2CCCO[C@@H]21)/[C@H]1CCC[C@@H]2CCCC[C@@H]21:

1: C1-N2-C3-C4 -76°; N2-C1-C14-C15 108°; C7 on C8 equatorial; C3 on C13 axial; C1 on C14 equatorial; C19 on C18 axial; C22 on C23 equatorial; C17 on C18 equatorial; C14 on C23 axial, 0.00
2: C1-N2-C3-C4 -131°; N2-C1-C14-C15 87°, 22.49
3: C1-N2-C3-C4 -148°; N2-C1-C14-C15 93°, 26.11
4: C1-N2-C3-C4 -126°; N2-C1-C14-C15 88°, 27.46
5: C1-N2-C3-C4 -83°; N2-C1-C14-C15 118°, 27.69